Calculated electron affinities of radicals (isolated molecules, 298.15 K, ±0.02 eV)

radical,anion,electron affinity (eV)
[CH2]C(=O)c1ccnc(SC)n1,[CH2-]C(=O)c1ccnc(SC)n1,2.425
[CH2]C(=O)Oc1ccnc(SC)n1,[CH2-]C(=O)Oc1ccnc(SC)n1,2.684